# Computed bond dissociation enthalpies (isolated molecules, 298.15 K, some bonds left out, machine-learned potential, ±0.5 kcal/mol)

## NC1CCSCCCN1

bond	radicals formed	bond dissociation enthalpy (kcal/mol)
C-N	amino radical, [NH2] + [CH]1CCSCCCN1	79.3
N-H	[NH]C1CCSCCCN1 + hydrogen atom, [H]	100.2
C-H	N[C]1CCSCCCN1 + hydrogen atom, [H]	88.7
C-H	NC1[CH]CSCCCN1 + hydrogen atom, [H]	94.7
C-H	NC1C[CH]SCCCN1 + hydrogen atom, [H]	90.9
C-H	NC1CCS[CH]CCN1 + hydrogen atom, [H]	89.7
C-H	NC1CCSC[CH]CN1 + hydrogen atom, [H]	97.6
C-H	NC1CCSCC[CH]N1 + hydrogen atom, [H]	88.8
N-H	NC1CCSCCC[N]1 + hydrogen atom, [H]	92.7

## NC1CNC(NO)C1

bond	radicals formed	bond dissociation enthalpy (kcal/mol)
C-N	amino radical, [NH2] + ONC1C[CH]CN1	85.3
C-N	NC1C[CH]NC1 + [NH]O	68.1
N-O	[NH]C1CC(N)CN1 + hydroxyl radical, [OH]	64.9
N-H	[NH]C1CNC(NO)C1 + hydrogen atom, [H]	100.8
C-H	N[C]1CNC(NO)C1 + hydrogen atom, [H]	92.5
C-H	NC1[CH]NC(NO)C1 + hydrogen atom, [H]	89.7
N-H	NC1C[N]C(NO)C1 + hydrogen atom, [H]	95.8
N-H	NC1CNC([N]O)C1 + hydrogen atom, [H]	82.2
O-H	NC1CNC(N[O])C1 + hydrogen atom, [H]	75.3
C-H	NC1[CH]C(NO)NC1 + hydrogen atom, [H]	100.0

## NC1CNCC(C(=O)O)C1

bond	radicals formed	bond dissociation enthalpy (kcal/mol)
C-N	amino radical, [NH2] + O=C(O)C1C[CH]CNC1	87.5
C-C	NC1C[CH]CNC1 + O=[C]O	92.8
C-O	NC1CNCC([C]=O)C1 + hydroxyl radical, [OH]	109.3
N-H	[NH]C1CNCC(C(=O)O)C1 + hydrogen atom, [H]	100.8
C-H	N[C]1CNCC(C(=O)O)C1 + hydrogen atom, [H]	90.9
C-H	NC1[CH]NCC(C(=O)O)C1 + hydrogen atom, [H]	92.6
N-H	NC1C[N]CC(C(=O)O)C1 + hydrogen atom, [H]	95.9
C-H	NC1CN[CH]C(C(=O)O)C1 + hydrogen atom, [H]	92.5
C-H	NC1CNC[C](C(=O)O)C1 + hydrogen atom, [H]	91.3
O-H	NC1CNCC(C([O])=O)C1 + hydrogen atom, [H]	109.2
C-H	NC1[CH]C(C(=O)O)CNC1 + hydrogen atom, [H]	99.5

## NC1CNCC(O)C1

bond	radicals formed	bond dissociation enthalpy (kcal/mol)
C-N	amino radical, [NH2] + OC1C[CH]CNC1	88.0
C-O	NC1C[CH]CNC1 + hydroxyl radical, [OH]	99.0
N-H	[NH]C1CNCC(O)C1 + hydrogen atom, [H]	101.5
C-H	N[C]1CNCC(O)C1 + hydrogen atom, [H]	92.9
C-H	NC1[CH]NCC(O)C1 + hydrogen atom, [H]	92.5
N-H	NC1C[N]CC(O)C1 + hydrogen atom, [H]	96.9
C-H	NC1CN[CH]C(O)C1 + hydrogen atom, [H]	94.3
C-H	NC1CNC[C](O)C1 + hydrogen atom, [H]	97.9
O-H	NC1CNCC([O])C1 + hydrogen atom, [H]	106.9
C-H	NC1[CH]C(O)CNC1 + hydrogen atom, [H]	100.8

## NC1CNCC1(F)CCO

bond	radicals formed	bond dissociation enthalpy (kcal/mol)
C-N	amino radical, [NH2] + OCCC1(F)[CH]CNC1	89.1
C-F	NC1CNC[C]1CCO + fluorine atom, [F]	114.7
C-C	NC1CNC[C]1F + [CH2]CO	97.0
C-C	[CH2]C1(F)CNCC1N + [CH2]O	90.5
C-O	[CH2]CC1(F)CNCC1N + hydroxyl radical, [OH]	97.6
N-H	[NH]C1CNCC1(F)CCO + hydrogen atom, [H]	102.1
C-H	N[C]1CNCC1(F)CCO + hydrogen atom, [H]	93.4
C-H	NC1[CH]NCC1(F)CCO + hydrogen atom, [H]	94.7
N-H	NC1C[N]CC1(F)CCO + hydrogen atom, [H]	92.3
C-H	NC1CN[CH]C1(F)CCO + hydrogen atom, [H]	90.8
C-H	NC1CNCC1(F)[CH]CO + hydrogen atom, [H]	100.5
C-H	NC1CNCC1(F)C[CH]O + hydrogen atom, [H]	94.8
O-H	NC1CNCC1(F)CC[O] + hydrogen atom, [H]	107.2

## NC1CNc2snnc21

bond	radicals formed	bond dissociation enthalpy (kcal/mol)
C-N	amino radical, [NH2] + [CH]1CNc2snnc21	74.5
N-H	[NH]C1CNc2snnc21 + hydrogen atom, [H]	101.3
C-H	N[C]1CNc2snnc21 + hydrogen atom, [H]	84.1
C-H	NC1[CH]Nc2snnc21 + hydrogen atom, [H]	92.1
N-H	NC1C[N]c2snnc21 + hydrogen atom, [H]	83.3